Computed bond strengths of C=CCSC=CCC (isolated molecules, 298.15 K, ±1.9 kJ/mol)

{"bond": "C-C", "radicals_formed": "[CH]=C + [CH2]SC=CCC", "bond_dissociation_enthalpy_kj_per_mol": 392.7}
{"bond": "C-S", "radicals_formed": "[CH2]C=C + CCC=C[S]", "bond_dissociation_enthalpy_kj_per_mol": 219.7}
{"bond": "C-S", "radicals_formed": "C=CC[S] + [CH]=CCC", "bond_dissociation_enthalpy_kj_per_mol": 365.7}
{"bond": "C-C", "radicals_formed": "[CH]=CSCC=C + [CH2]C", "bond_dissociation_enthalpy_kj_per_mol": 420.8}
{"bond": "C-C", "radicals_formed": "[CH2]C=CSCC=C + [CH3]", "bond_dissociation_enthalpy_kj_per_mol": 301.7}
{"bond": "C-H", "radicals_formed": "[CH]=CCSC=CCC + [H]", "bond_dissociation_enthalpy_kj_per_mol": 467.9}
{"bond": "C-H", "radicals_formed": "C=[C]CSC=CCC + [H]", "bond_dissociation_enthalpy_kj_per_mol": 451.0}
{"bond": "C-H", "radicals_formed": "C=C[CH]SC=CCC + [H]", "bond_dissociation_enthalpy_kj_per_mol": 345.3}
{"bond": "C-H", "radicals_formed": "C=CCS[C]=CCC + [H]", "bond_dissociation_enthalpy_kj_per_mol": 433.9}
{"bond": "C-H", "radicals_formed": "C=CCSC=[C]CC + [H]", "bond_dissociation_enthalpy_kj_per_mol": 450.7}
{"bond": "C-H", "radicals_formed": "C=CCSC=C[CH]C + [H]", "bond_dissociation_enthalpy_kj_per_mol": 344.6}
{"bond": "C-H", "radicals_formed": "[CH2]CC=CSCC=C + [H]", "bond_dissociation_enthalpy_kj_per_mol": 426.2}